## Conformers (calculated, gas phase, atoms numbered as in the SMILES, hydrogens last, ±0.004 eV)

### C/C(=C\C(F)F)CF

conformer	shape	ΔE (eV)
1	C2-C3-C4-F5 117°; C1-C2-C7-F8 179°	0.000
2	C2-C3-C4-F5 113°; C1-C2-C7-F8 54°	0.002
3	C2-C3-C4-F5 -59°; C1-C2-C7-F8 -179°	0.035

### C/C(=C\C(F)F)[Si](C)(C)C

conformer	shape	ΔE (eV)
1	C2-C3-C4-F5 -125°; C1-C2-Si7-C8 58°	0.000
2	C2-C3-C4-F5 121°; C1-C2-Si7-C8 120°	0.060

### C/C(=C/C(N)=O)B(O)O

conformer	shape	ΔE (eV)
1	C2-C3-C4-N5 180°; C3-C4-N5-H14 180°; C1-C2-B7-O8 0°; C2-B7-O8-H16 180°; C2-B7-O9-H17 0°; hydrogen bond O9-H···O6 1.64 Å	0.000
2	C2-C3-C4-N5 179°; C3-C4-N5-H14 -9°; C1-C2-B7-O8 78°; C2-B7-O8-H16 -176°; C2-B7-O9-H17 -23°	0.215
3	C2-C3-C4-N5 -179°; C3-C4-N5-H14 179°; C1-C2-B7-O8 -82°; C2-B7-O8-H16 -17°; C2-B7-O9-H17 18°	0.317
4	C2-C3-C4-N5 -180°; C3-C4-N5-H14 -3°; C1-C2-B7-O8 81°; C2-B7-O8-H16 -177°; C2-B7-O9-H17 178°	0.318

### C/C(=C\C(N)=O)B(O)O

conformer	shape	ΔE (eV)
1	C2-C3-C4-N5 -174°; C3-C4-N5-H14 176°; C1-C2-B7-O8 179°; C2-B7-O8-H16 180°; C2-B7-O9-H17 0°	0.000
2	C2-C3-C4-N5 -53°; C3-C4-N5-H14 -170°; C1-C2-B7-O8 178°; C2-B7-O8-H16 179°; C2-B7-O9-H17 -1°	0.097
3	C2-C3-C4-N5 40°; C3-C4-N5-H14 14°; C1-C2-B7-O8 179°; C2-B7-O8-H16 -180°; C2-B7-O9-H17 -180°	0.184

### C/C(=C/C(N)=O)C(F)F

conformer	shape	ΔE (eV)
1	C2-C3-C4-N5 -179°; C3-C4-N5-H14 -178°; C1-C2-C7-F8 57°	0.000
2	C2-C3-C4-N5 42°; C3-C4-N5-H14 17°; C1-C2-C7-F8 88°	0.063
3	C2-C3-C4-N5 54°; C3-C4-N5-H14 -17°; C1-C2-C7-F8 -140°	0.189
4	C2-C3-C4-N5 -83°; C3-C4-N5-H14 22°; C1-C2-C7-F8 177°	0.254

### C/C(=C\C(N)=O)C(N)=O

conformer	shape	ΔE (eV)
1	C2-C3-C4-N5 178°; C3-C4-N5-H14 -178°; C1-C2-C7-N8 1°; C2-C7-N8-H16 179°	0.000
2	C2-C3-C4-N5 -162°; C3-C4-N5-H14 15°; C1-C2-C7-N8 -147°; C2-C7-N8-H16 22°	0.057
3	C2-C3-C4-N5 46°; C3-C4-N5-H14 14°; C1-C2-C7-N8 150°; C2-C7-N8-H16 -19°	0.093